Computed bonds broken and formed (gas phase, 298.15 K, bond dissociation enthalpies in kcal/mol, ±0.5 kcal/mol):

NC(Cl)C(=O)O + CCl -> CNC(Cl)C(=O)O + Cl: ΔH -2.0 kcal/mol
  broken: N-H in NC(Cl)C(=O)O 106.5, C-Cl in CCl 83.6
  formed: N-C in CNC(Cl)C(=O)O 89.1, H-Cl in Cl 103.0